**Electron affinities of radicals (calculated, isolated molecules, 298.15 K, ±0.02 eV)**

| radical | anion | electron affinity (eV) |
| --- | --- | --- |
| CCC[CH]C(=O)OO | CCC[CH-]C(=O)OO | 2.137 |
| CCCCC(=O)O[O] | CCCCC(=O)O[O-] | 2.404 |